Bond dissociation enthalpies (computed, gas phase, 298.15 K, some bonds left out, from a machine-learned potential, ±0.02 eV)

**ClCN(c1cnsn1)c1ncc(CCC2CCCC2)s1**

| bond | radicals formed | bond dissociation enthalpy (eV) |
| --- | --- | --- |
| C-H | ClCN(c1cnsn1)c1n[c]c(CCC2CCCC2)s1 + [H] | 4.972 |
| C-H | ClCN(c1[c]nsn1)c1ncc(CCC2CCCC2)s1 + [H] | 4.887 |
| C-C | ClCN(c1cnsn1)c1nc[c]s1 + [CH2]CC1CCCC1 | 4.767 |
| C-H | ClCN(c1cnsn1)c1ncc(C[CH]C2CCCC2)s1 + [H] | 4.304 |
| C-H | ClCN(c1cnsn1)c1ncc(CCC2[CH]CCC2)s1 + [H] | 4.224 |
| C-H | Cl[CH]N(c1cnsn1)c1ncc(CCC2CCCC2)s1 + [H] | 4.195 |
| C-H | ClCN(c1cnsn1)c1ncc(CCC2C[CH]CC2)s1 + [H] | 4.193 |
| C-H | ClCN(c1cnsn1)c1ncc(CC[C]2CCCC2)s1 + [H] | 4.103 |
| C-N | ClC[N]c1cnsn1 + [c]1ncc(CCC2CCCC2)s1 | 4.038 |
| C-N | ClC[N]c1ncc(CCC2CCCC2)s1 + [c]1cnsn1 | 3.869 |
| C-H | ClCN(c1cnsn1)c1ncc([CH]CC2CCCC2)s1 + [H] | 3.783 |
| C-C | [CH2]Cc1cnc(N(CCl)c2cnsn2)s1 + [CH]1CCCC1 | 3.767 |
| C-Cl | [Cl] + [CH2]N(c1cnsn1)c1ncc(CCC2CCCC2)s1 | 3.402 |
| C-C | [CH2]c1cnc(N(CCl)c2cnsn2)s1 + [CH2]C1CCCC1 | 3.292 |
| C-N | [CH2]Cl + c1nsnc1[N]c1ncc(CCC2CCCC2)s1 | 2.850 |

**N#CCC1C=CC1**

| bond | radicals formed | bond dissociation enthalpy (eV) |
| --- | --- | --- |
| C-C | [C]#N + [CH2]C1C=CC1 | 5.234 |
| C-H | N#CCC1[C]=CC1 + [H] | 4.860 |
| C-H | N#CCC1C=[C]C1 + [H] | 4.860 |
| C-H | N#C[CH]C1C=CC1 + [H] | 4.013 |
| C-H | N#CCC1[CH]C=C1 + [H] | 3.954 |
| C-H | N#CC[C]1C=CC1 + [H] | 3.949 |
| C-C | [CH2]C#N + [CH]1C=CC1 | 3.245 |

**CC1CCC1[Si](C)(C)C**

| bond | radicals formed | bond dissociation enthalpy (eV) |
| --- | --- | --- |
| C-H | [CH2][Si](C)(C)C1CCC1C + [H] | 4.386 |
| C-H | [CH2]C1CCC1[Si](C)(C)C + [H] | 4.347 |
| C-H | CC1[CH]CC1[Si](C)(C)C + [H] | 4.334 |
| C-H | CC1C[CH]C1[Si](C)(C)C + [H] | 4.318 |
| C-H | C[C]1CCC1[Si](C)(C)C + [H] | 4.167 |
| C-H | CC1CC[C]1[Si](C)(C)C + [H] | 4.148 |
| C-Si | CC1CCC1[Si](C)C + [CH3] | 4.005 |
| C-Si | CC1[CH]CC1 + C[Si](C)C | 3.896 |
| C-C | [CH3] + C[Si](C)(C)C1[CH]CC1 | 3.842 |

**COCC(=O)CN**

| bond | radicals formed | bond dissociation enthalpy (eV) |
| --- | --- | --- |
| N-H | COCC(=O)C[NH] + [H] | 4.344 |
| C-H | [CH2]OCC(=O)CN + [H] | 4.200 |
| C-H | CO[CH]C(=O)CN + [H] | 3.681 |
| C-O | [CH3] + NCC(=O)C[O] | 3.609 |
| C-N | [CH2]C(=O)COC + [NH2] | 3.456 |
| C-C | [CH2]OC + NC[C]=O | 3.409 |
| C-O | C[O] + [CH2]C(=O)CN | 3.397 |
| C-C | COC[C]=O + [CH2]N | 3.349 |
| C-H | COCC(=O)[CH]N + [H] | 3.260 |

**O=C(O)c1cc(S)on1**

| bond | radicals formed | bond dissociation enthalpy (eV) |
| --- | --- | --- |
| O-H | [O]C(=O)c1cc(S)on1 + [H] | 4.842 |
| C-O | O=[C]c1cc(S)on1 + [OH] | 4.760 |
| C-S | O=C(O)c1c[c]on1 + [SH] | 4.075 |
| S-H | O=C(O)c1cc([S])on1 + [H] | 3.446 |

**CC(=O)C=CN**

| bond | radicals formed | bond dissociation enthalpy (eV) |
| --- | --- | --- |
| C-H | CC(=O)[C]=CN + [H] | 4.991 |
| C-N | [CH]=CC(C)=O + [NH2] | 4.819 |
| C-H | CC(=O)C=[C]N + [H] | 4.723 |
| C-C | C[C]=O + [CH]=CN | 4.616 |
| C-H | [CH2]C(=O)C=CN + [H] | 4.158 |
| N-H | CC(=O)C=C[NH] + [H] | 4.139 |
| C-C | [CH3] + NC=C[C]=O | 3.739 |